Acidities of O=[N+]([O-])C1CCC(Cc2ccccc2)CC1, calculated (gas phase, 298.15 K, ±0.03 eV):

{"ion_formed": "O=[N+]([O-])[C-]1CCC(Cc2ccccc2)CC1", "atom": "C", "deprotonation_enthalpy_ev": 15.452}